**Bond strengths (computed, isolated molecules, 298.15 K, ±0.5 kcal/mol)**

CC(C)c1cc(CO)on1

bond	radicals formed	bond dissociation enthalpy (kcal/mol)
C-O	[CH2]c1cc(C(C)C)no1 + hydroxyl radical, [OH]	79.3
C-C	methyl radical, [CH3] + C[CH]c1cc(CO)on1	79.9
C-H	CC(C)c1cc([CH]O)on1 + hydrogen atom, [H]	83.5
C-H	C[C](C)c1cc(CO)on1 + hydrogen atom, [H]	87.4
C-H	[CH2]C(C)c1cc(CO)on1 + hydrogen atom, [H]	101.4
O-H	CC(C)c1cc(C[O])on1 + hydrogen atom, [H]	105.2
C-C	CC(C)c1c[c]on1 + [CH2]O	105.3
C-C	isopropyl radical, C[CH]C + OCc1c[c]no1	107.0
C-H	CC(C)c1[c]c(CO)on1 + hydrogen atom, [H]	120.6

CC(C)c1cc(Cl)no1

bond	radicals formed	bond dissociation enthalpy (kcal/mol)
C-C	methyl radical, [CH3] + C[CH]c1cc(Cl)no1	76.3
C-H	C[C](C)c1cc(Cl)no1 + hydrogen atom, [H]	84.4
C-Cl	CC(C)c1c[c]no1 + chlorine atom, [Cl]	98.0
C-H	[CH2]C(C)c1cc(Cl)no1 + hydrogen atom, [H]	102.9
C-C	isopropyl radical, C[CH]C + Clc1c[c]on1	110.6
C-H	CC(C)c1[c]c(Cl)no1 + hydrogen atom, [H]	122.5

CC(C)c1cc(Cl)on1

bond	radicals formed	bond dissociation enthalpy (kcal/mol)
C-C	methyl radical, [CH3] + C[CH]c1cc(Cl)on1	79.7
C-H	C[C](C)c1cc(Cl)on1 + hydrogen atom, [H]	87.8
C-Cl	CC(C)c1c[c]on1 + chlorine atom, [Cl]	99.2
C-H	[CH2]C(C)c1cc(Cl)on1 + hydrogen atom, [H]	102.2
C-C	isopropyl radical, C[CH]C + Clc1c[c]no1	107.9
C-H	CC(C)c1[c]c(Cl)on1 + hydrogen atom, [H]	121.9

CC(C)c1cc(N(C)C)on1

bond	radicals formed	bond dissociation enthalpy (kcal/mol)
C-N	C[N]c1cc(C(C)C)no1 + methyl radical, [CH3]	68.4
C-C	methyl radical, [CH3] + C[CH]c1cc(N(C)C)on1	80.0
C-H	C[C](C)c1cc(N(C)C)on1 + hydrogen atom, [H]	88.1
C-H	[CH2]N(C)c1cc(C(C)C)no1 + hydrogen atom, [H]	92.4
C-H	[CH2]C(C)c1cc(N(C)C)on1 + hydrogen atom, [H]	102.0
C-N	CC(C)c1c[c]on1 + C[N]C	105.0
C-C	isopropyl radical, C[CH]C + CN(C)c1c[c]no1	106.4
C-H	CC(C)c1[c]c(N(C)C)on1 + hydrogen atom, [H]	120.8

CC(C)c1cc(N)no1

bond	radicals formed	bond dissociation enthalpy (kcal/mol)
C-C	methyl radical, [CH3] + C[CH]c1cc(N)no1	76.1
C-H	C[C](C)c1cc(N)no1 + hydrogen atom, [H]	84.5
N-H	CC(C)c1cc([NH])no1 + hydrogen atom, [H]	93.5
C-H	[CH2]C(C)c1cc(N)no1 + hydrogen atom, [H]	102.2
C-C	isopropyl radical, C[CH]C + Nc1c[c]on1	109.3
C-N	CC(C)c1c[c]no1 + amino radical, [NH2]	109.5
C-H	CC(C)c1[c]c(N)no1 + hydrogen atom, [H]	121.0

CC(C)c1cc(O)on1

bond	radicals formed	bond dissociation enthalpy (kcal/mol)
O-H	CC(C)c1cc([O])on1 + hydrogen atom, [H]	77.9
C-C	methyl radical, [CH3] + C[CH]c1cc(O)on1	79.7
C-H	C[C](C)c1cc(O)on1 + hydrogen atom, [H]	88.0
C-H	[CH2]C(C)c1cc(O)on1 + hydrogen atom, [H]	102.2
C-C	isopropyl radical, C[CH]C + Oc1c[c]no1	107.1
C-O	CC(C)c1c[c]on1 + hydroxyl radical, [OH]	118.4
C-H	CC(C)c1[c]c(O)on1 + hydrogen atom, [H]	122.2